## Computed bond lengths and angles (gas phase, atoms numbered as in the SMILES, hydrogens last)

### CC[C@@H]1CC[C@@H](CC#N)CC1

bond: length (Å)
- C1-C2: 1.523
- C2-C3: 1.526
- C3-C4: 1.527
- C4-C5: 1.525
- C5-C6: 1.524
- C6-C7: 1.531
- C7-C8: 1.463
- C8#N9: 1.156
- C6-C10: 1.525
- C10-C11: 1.524
- C11-C3: 1.527

angle: value (degrees)
- C1-C2-C3: 114.2
- C2-C3-C4: 112.5
- C2-C3-C11: 110.6
- C4-C3-C11: 109.7
- C3-C4-C5: 112.0
- C4-C5-C6: 111.5
- C5-C6-C7: 111.7
- C5-C6-C10: 110.2
- C7-C6-C10: 110.0
- C6-C7-C8: 112.3
- C7-C8-N9: 178.4
- C6-C10-C11: 111.2
- C10-C11-C3: 112.3

### CC(=O)N[C@H](CO)CCCc1ccccc1

bond: length (Å)
- C1-C2: 1.507
- C2=O3: 1.226
- C2-N4: 1.350
- N4-C5: 1.463
- C5-C6: 1.534
- C6-O7: 1.405
- C5-C8: 1.526
- C8-C9: 1.525
- C9-C10: 1.529
- C10-C11: 1.503
- C11:C12: 1.394
- C12:C13: 1.391
- C13:C14: 1.390
- C14:C15: 1.391
- C15:C16: 1.390
- C16:C11: 1.395

angle: value (degrees)
- C1-C2-O3: 121.1
- C1-C2-N4: 116.1
- O3-C2-N4: 122.7
- C2-N4-C5: 124.1
- N4-C5-C6: 112.9
- N4-C5-C8: 108.2
- C6-C5-C8: 112.1
- C5-C6-O7: 113.4
- C5-C8-C9: 114.8
- C8-C9-C10: 111.8
- C9-C10-C11: 112.0
- C10-C11-C12: 120.7
- C10-C11-C16: 120.7
- C12-C11-C16: 118.5

### C#C[C@H]1CC[C@@H](CCO)C1=O

bond: length (Å)
- C1#C2: 1.205
- C2-C3: 1.461
- C3-C4: 1.535
- C4-C5: 1.530
- C5-C6: 1.531
- C6-C7: 1.528
- C7-C8: 1.524
- C8-O9: 1.409
- C6-C10: 1.524
- C10=O11: 1.207
- C10-C3: 1.539

angle: value (degrees)
- C1-C2-C3: 177.7
- C2-C3-C4: 111.8
- C2-C3-C10: 108.0
- C4-C3-C10: 102.9
- C3-C4-C5: 103.2
- C4-C5-C6: 104.4
- C5-C6-C7: 114.6
- C5-C6-C10: 103.7
- C7-C6-C10: 116.3
- C6-C7-C8: 115.9
- C7-C8-O9: 114.4
- C6-C10-O11: 126.8
- C6-C10-C3: 109.2
- O11-C10-C3: 124.0

### C=CC/C=C\CN(C)C

bond: length (Å)
- C1=C2: 1.332
- C2-C3: 1.505
- C3-C4: 1.498
- C4=C5: 1.335
- C5-C6: 1.497
- C6-N7: 1.459
- N7-C8: 1.452
- N7-C9: 1.451

angle: value (degrees)
- C1-C2-C3: 125.5
- C2-C3-C4: 114.0
- C3-C4-C5: 127.2
- C4-C5-C6: 127.2
- C5-C6-N7: 111.4
- C6-N7-C8: 110.8
- C6-N7-C9: 110.0
- C8-N7-C9: 109.9

### CCC[C@]1(OC)CC[C@@H](C(=O)O)CSC1

bond: length (Å)
- C1-C2: 1.522
- C2-C3: 1.522
- C3-C4: 1.530
- C4-O5: 1.435
- O5-C6: 1.411
- C4-C7: 1.527
- C7-C8: 1.532
- C8-C9: 1.537
- C9-C10: 1.509
- C10=O11: 1.203
- C10-O12: 1.353
- C9-C13: 1.528
- C13-S14: 1.805
- S14-C15: 1.806
- C15-C4: 1.536

angle: value (degrees)
- C1-C2-C3: 111.6
- C2-C3-C4: 115.3
- C3-C4-O5: 111.9
- C3-C4-C7: 110.3
- C3-C4-C15: 109.4
- O5-C4-C7: 103.7
- O5-C4-C15: 108.6
- C7-C4-C15: 112.9
- C4-O5-C6: 116.6
- C4-C7-C8: 116.2
- C7-C8-C9: 113.6
- C8-C9-C10: 109.4
- C8-C9-C13: 114.6
- C10-C9-C13: 109.2

### C#CC/C=C/C=C/C=C/B(O)O

bond: length (Å)
- C1#C2: 1.205
- C2-C3: 1.464
- C3-C4: 1.501
- C4=C5: 1.340
- C5-C6: 1.447
- C6=C7: 1.348
- C7-C8: 1.445
- C8=C9: 1.348
- C9-B10: 1.552
- B10-O11: 1.370
- B10-O12: 1.363

angle: value (degrees)
- C1-C2-C3: 178.5
- C2-C3-C4: 112.0
- C3-C4-C5: 123.7
- C4-C5-C6: 123.6
- C5-C6-C7: 123.7
- C6-C7-C8: 123.3
- C7-C8-C9: 124.5
- C8-C9-B10: 122.4
- C9-B10-O11: 123.1
- C9-B10-O12: 119.2
- O11-B10-O12: 117.6